Calculated proton affinities (isolated molecules, 298.15 K, machine-learned potential, ±2 kJ/mol)

CCC1C=C1CN:

ion formed	atom	proton affinity (kJ/mol)
CCC1C=C1C[NH3+]	N	908

CN(C)C1=CC1:

ion formed	atom	proton affinity (kJ/mol)
C[NH+](C)C1=CC1	N	890

CN(C)C1C=C1C(C)(C)C:

ion formed	atom	proton affinity (kJ/mol)
C[NH+](C)C1C=C1C(C)(C)C	N	991

COC(=O)C1C=C1:

ion formed	atom	proton affinity (kJ/mol)
COC(=[OH+])C1C=C1	O	859
C[OH+]C(=O)C1C=C1	O	768

COC(=O)C1C=C1C(F)(F)F:

ion formed	atom	proton affinity (kJ/mol)
COC(=[OH+])C1C=C1C(F)(F)F	O	826
C[OH+]C(=O)C1C=C1C(F)(F)F	O	745

COC(=O)C1C=C1C(N)=O:

ion formed	atom	proton affinity (kJ/mol)
COC(=O)C1C=C1C(N)=[OH+]	O	906

COC(=O)C1C=C1CC(C)=O:

ion formed	atom	proton affinity (kJ/mol)
COC(=[OH+])C1C=C1CC(C)=O	O	931
C[OH+]C(=O)C1C=C1CC(C)=O	O	869